# Calculated conformers (isolated molecules, atoms numbered as in the SMILES, hydrogens last, ±0.4 kJ/mol)

## O=C(/C=C/[N+](=O)[O-])COc1ccccc1

conformer	shape	energy above the lowest (kJ/mol)
1	O1-C2-C3-C4 6°; C3-C4-N5-O6 2°; O1-C2-C8-O9 -159°; C2-C8-O9-C10 69°; C8-O9-C10-C11 3°	0.0
2	O1-C2-C3-C4 1°; C3-C4-N5-O6 0°; O1-C2-C8-O9 -163°; C2-C8-O9-C10 69°; C8-O9-C10-C11 2°	0.0
3	O1-C2-C3-C4 8°; C3-C4-N5-O6 -177°; O1-C2-C8-O9 -159°; C2-C8-O9-C10 68°; C8-O9-C10-C11 3°	0.1
4	O1-C2-C3-C4 -170°; C3-C4-N5-O6 2°; O1-C2-C8-O9 -149°; C2-C8-O9-C10 67°; C8-O9-C10-C11 -176°	1.6
5	O1-C2-C3-C4 3°; C3-C4-N5-O6 -179°; O1-C2-C8-O9 -162°; C2-C8-O9-C10 -179°; C8-O9-C10-C11 -179°	3.2

## O=C(/C=C\[N+](=O)[O-])COc1ccccc1

conformer	shape	energy above the lowest (kJ/mol)
1	O1-C2-C3-C4 -127°; C3-C4-N5-O6 -158°; O1-C2-C8-O9 -170°; C2-C8-O9-C10 72°; C8-O9-C10-C11 1°	0.0
2	O1-C2-C3-C4 123°; C3-C4-N5-O6 -20°; O1-C2-C8-O9 174°; C2-C8-O9-C10 173°; C8-O9-C10-C11 8°	2.6
3	O1-C2-C3-C4 123°; C3-C4-N5-O6 161°; O1-C2-C8-O9 173°; C2-C8-O9-C10 175°; C8-O9-C10-C11 6°	2.6

## O=C(/C=C/[N+](=O)[O-])Cc1ccc(Cl)cc1

conformer	shape	energy above the lowest (kJ/mol)
1	O1-C2-C3-C4 -2°; C3-C4-N5-O6 180°; O1-C2-C8-C9 -115°; C2-C8-C9-C10 -115°	0.0
2	O1-C2-C3-C4 2°; C3-C4-N5-O6 -1°; O1-C2-C8-C9 112°; C2-C8-C9-C10 -66°	0.0
3	O1-C2-C3-C4 -176°; C3-C4-N5-O6 179°; O1-C2-C8-C9 105°; C2-C8-C9-C10 129°	2.2